Computed heats of reaction (isolated molecules, 298.15 K, from a machine-learned potential, ±2 kJ/mol)

reaction: heat of reaction (kJ/mol); ΔG (kJ/mol)
FC1CCCC(Br)O1 ⇌ FC1CCC=CO1 + hydrogen bromide (Br): 59.9; 13.7